Effects of one substituent (calculated, gas phase, 298.15 K, machine-learned potential, ±1.9 kJ/mol):

Bond dissociation enthalpy

| substituent | molecule | product | bond dissociation enthalpy (kJ/mol) |
| --- | --- | --- | --- |
| trifluoromethyl | O=C(O)CC(=S)OCC(F)(F)F | [O]C(=S)CC(=O)O + [CH2]C(F)(F)F | 267.6 |
| H | COC(=S)CC(=O)O | [CH3] + [O]C(=S)CC(=O)O | 269.7 |
| 4-chlorophenyl | O=C(O)CC(=S)OCc1ccc(Cl)cc1 | [O]C(=S)CC(=O)O + [CH2]c1ccc(Cl)cc1 | 223.1 |
| aminomethyl | NCCOC(=S)CC(=O)O | [CH2]CN + [O]C(=S)CC(=O)O | 286.5 |
| methylsulfinyl | CS(=O)COC(=S)CC(=O)O | [CH2]S(C)=O + [O]C(=S)CC(=O)O | 262.1 |
| dihydroxyboryl | O=C(O)CC(=S)OCB(O)O | [O]C(=S)CC(=O)O + [CH2]B(O)O | 273.7 |

| substituent | molecule | product | bond dissociation enthalpy (kJ/mol) |
| --- | --- | --- | --- |
| fluoro | Nc1ccnc(F)c1 | Nc1c[c]nc(F)c1 + [H] | 454.5 |
| amino | Nc1ccnc(N)c1 | Nc1c[c]nc(N)c1 + [H] | 449.6 |
| H | Nc1ccncc1 | Nc1c[c]ncc1 + [H] | 448.6 |
| acetamido | CC(=O)Nc1cc(N)ccn1 | CC(=O)Nc1cc(N)c[c]n1 + [H] | 451.7 |
| acetoxy | CC(=O)Oc1cc(N)ccn1 | CC(=O)Oc1cc(N)c[c]n1 + [H] | 452.9 |
| ethyl | CCc1cc(N)ccn1 | CCc1cc(N)c[c]n1 + [H] | 446.9 |
| hydroxy | Nc1ccnc(O)c1 | Nc1c[c]nc(O)c1 + [H] | 453.9 |
| benzyl | Nc1ccnc(Cc2ccccc2)c1 | Nc1c[c]nc(Cc2ccccc2)c1 + [H] | 448.5 |

Proton affinity

| substituent | molecule | product | proton affinity (kJ/mol) |
| --- | --- | --- | --- |
| isopropyl | CC(C)COCCl | CC(C)C[OH+]CCl | 775.9 |
| chloro | ClCOCCl | ClC[OH+]CCl | 712.6 |
| H | COCCl | C[OH+]CCl | 750.5 |
| benzyl | ClCOCCc1ccccc1 | ClC[OH+]CCc1ccccc1 | 809.0 |
| difluoromethyl | FC(F)COCCl | FC(F)C[OH+]CCl | 733.8 |
| phenoxy | ClCOCOc1ccccc1 | ClC[OH+]COc1ccccc1 | 767.8 |
| methoxy | COCOCCl | COC[OH+]CCl | 772.8 |
| cyclopropyl | ClCOCC1CC1 | ClC[OH+]CC1CC1 | 790.6 |